## Vibrations (calculated, isolated molecules, harmonic)

### COC(=O)c1cccc(S(=O)(=O)NCCl)c1, C9H10ClNO4S

Harmonic vibrations (cm^-1): 14, 38, 53, 64, 97, 101, 132, 158, 204, 211, 242, 250, 291, 329, 348, 368, 403, 431, 465, 492, 520, 527, 578, 604, 670, 692, 695, 761, 765, 810, 836, 876, 942, 969, 998, 1010, 1016, 1016, 1106, 1115, 1147, 1160, 1184, 1186, 1206, 1227, 1244, 1302, 1332, 1338, 1342, 1408, 1452, 1465, 1480, 1496, 1497, 1508, 1516, 1629, 1648, 1784, 3069, 3123, 3153, 3184, 3197, 3200, 3214, 3221, 3224, 3590
Zero-point energy: 120.0 kcal/mol
Entropy at 298.15 K (vibrations below 60 cm^-1 counted as 60): 532.6 J/(mol K)
Rotational constants (GHz): 0.662, 0.259, 0.243

### COC(=O)c1cccc(S(=O)(=O)NCN(C)C)c1, C11H16N2O4S

Harmonic vibrations (cm^-1): 20, 27, 31, 48, 98, 99, 103, 118, 157, 192, 206, 208, 213, 247, 265, 282, 321, 332, 351, 373, 405, 423, 432, 448, 474, 498, 512, 573, 604, 616, 672, 698, 761, 767, 836, 842, 853, 878, 947, 967, 1006, 1010, 1015, 1017, 1037, 1074, 1088, 1105, 1115, 1122, 1159, 1182, 1187, 1192, 1202, 1226, 1227, 1298, 1330, 1337, 1340, 1366, 1401, 1409, 1443, 1448, 1454, 1468, 1480, 1485, 1487, 1497, 1501, 1508, 1512, 1514, 1529, 1628, 1645, 1783, 2968, 2993, 3062, 3068, 3074, 3089, 3121, 3128, 3135, 3152, 3184, 3197, 3210, 3218, 3228, 3598
Zero-point energy: 171.8 kcal/mol
Entropy at 298.15 K (vibrations below 60 cm^-1 counted as 60): 581.0 J/(mol K)
Rotational constants (GHz): 0.559, 0.224, 0.185

### COCNS(=O)(=O)c1cccc(C(=O)O)c1, C9H11NO5S

Harmonic vibrations (cm^-1): 26, 41, 56, 58, 112, 122, 137, 164, 198, 225, 237, 276, 302, 353, 377, 408, 422, 446, 450, 493, 526, 548, 600, 614, 640, 643, 696, 712, 768, 810, 836, 860, 941, 949, 969, 1014, 1016, 1067, 1098, 1103, 1111, 1144, 1171, 1183, 1185, 1197, 1226, 1229, 1313, 1336, 1341, 1397, 1401, 1422, 1452, 1461, 1478, 1497, 1501, 1515, 1517, 1628, 1648, 1800, 2999, 3035, 3061, 3148, 3160, 3198, 3210, 3218, 3238, 3608, 3778
Zero-point energy: 128.8 kcal/mol
Entropy at 298.15 K (vibrations below 60 cm^-1 counted as 60): 523.8 J/(mol K)
Rotational constants (GHz): 0.731, 0.348, 0.308